Calculated positions (Å), a molecule relaxed and distorted. Atoms in the order of the SMILES, hydrogens last

# COCC(=O)C(=O)F

Relaxed:
C1: at (1.350, 1.177, 1.076)
O2: at (0.735, 1.358, -0.190)
C3: at (-0.415, 0.596, -0.348)
C4: at (-0.129, -0.866, -0.619)
O5: at (0.961, -1.367, -0.660)
C6: at (-1.390, -1.709, -0.851)
O7: at (-2.499, -1.301, -0.784)
F8: at (-1.110, -2.974, -1.137)
H9: at (2.202, 1.847, 1.105)
H10: at (0.655, 1.439, 1.878)
H11: at (1.694, 0.151, 1.209)
H12: at (-1.085, 0.658, 0.520)
H13: at (-0.970, 0.990, -1.200)

8.373 eV higher:
C1: at (1.303, 1.034, 1.199)
O2: at (0.736, 1.302, -0.195)
C3: at (-0.327, 0.516, -0.413)
C4: at (-0.480, -0.731, -0.617)
O5: at (0.946, -1.274, -0.689)
C6: at (-1.262, -1.718, -0.956)
O7: at (-2.360, -1.263, -0.752)
F8: at (-0.917, -2.915, -1.074)
H9: at (2.178, 1.978, 1.045)
H10: at (0.477, 1.470, 2.007)
H11: at (1.543, 0.199, 1.122)
H12: at (-1.072, 0.505, 0.516)
H13: at (-1.009, 1.048, -1.243)